Distorted molecules, calculated positions (Å), displacements from the relaxed shape (Å), forces (eV/Å, ±0.009) and work on the way back, half of force times distance (eV). Atoms in the order of the SMILES, hydrogens last

NC(=O)c1ccc([C@@H]2CO2)cc1

atom,x (Å),y (Å),z (Å),dx (Å),dy (Å),dz (Å),Fx (eV/Å),Fy (eV/Å),Fz (eV/Å),work (eV)
N1,-1.972,3.100,-1.024,0.020,0.007,-0.047,0.115,-1.356,0.176,0.008
C2,-2.356,1.747,-0.952,-0.009,-0.027,-0.022,-0.786,1.054,0.047,0.011
O3,-3.508,1.398,-1.204,-0.035,-0.003,-0.007,1.323,0.238,0.218,0.024
C4,-1.273,0.807,-0.543,-0.011,-0.006,0.017,0.321,-0.086,-0.272,0.004
C5,0.085,1.140,-0.623,-0.010,0.010,0.009,0.427,-0.180,0.130,0.002
C6,1.079,0.232,-0.279,0.023,0.040,0.001,-2.547,-2.375,0.785,0.076
C7,0.648,-1.098,0.166,-0.022,-0.024,0.013,0.991,2.005,-0.418,0.038
C8,1.684,-2.074,0.580,0.001,0.003,0.014,-0.434,-0.126,-0.713,0.005
C9,2.716,-1.759,1.536,-0.003,-0.008,-0.016,0.571,0.632,0.655,0.009
O10,3.043,-1.810,0.156,0.013,0.027,-0.006,-0.425,-0.422,-0.116,0.008
C11,-0.711,-1.416,0.235,-0.026,-0.019,0.028,1.582,-0.048,-0.164,0.022
C12,-1.625,-0.468,-0.132,0.020,-0.007,0.016,-2.106,0.150,0.010,0.022
H13,-1.194,3.396,-0.455,-0.008,-0.017,0.019,-0.162,-0.095,-0.118,0.000
H14,-2.740,3.735,-1.054,0.008,-0.008,0.045,-0.367,0.246,-0.088,0.004
H15,0.395,2.102,-0.983,-0.018,0.006,0.018,-0.006,0.319,-0.159,0.000
H16,2.108,0.439,-0.349,0.000,0.014,0.012,0.965,0.256,-0.103,-0.001
H17,1.371,-3.106,0.490,-0.003,0.007,0.004,0.155,-0.154,-0.017,0.001
H18,3.142,-2.528,2.169,0.001,0.007,0.001,0.024,-0.054,-0.078,0.000
H19,2.751,-0.748,1.926,0.012,0.000,-0.036,-0.090,-0.075,0.207,0.004
H20,-0.994,-2.414,0.521,-0.007,-0.026,-0.001,-0.210,-0.097,0.121,-0.002
H21,-2.703,-0.703,-0.091,-0.005,-0.003,0.030,0.660,0.165,-0.102,0.003

Sum of the work: 0.240 eV. Energy above the relaxed shape: 0.247 eV

OC/C=C/C=C\C=C/c1ccco1

atom,x (Å),y (Å),z (Å),dx (Å),dy (Å),dz (Å),Fx (eV/Å),Fy (eV/Å),Fz (eV/Å),work (eV)
O1,-3.779,0.661,4.310,0.002,0.052,-0.001,-0.624,0.585,-0.062,-0.015
C2,-3.616,1.182,2.997,-0.006,0.004,-0.020,-0.041,-0.687,-0.114,0.000
C3,-2.177,1.303,2.665,-0.009,-0.030,0.001,1.289,0.519,-0.505,0.014
C4,-1.589,0.740,1.581,0.011,-0.014,-0.013,-0.939,0.222,0.226,0.008
C5,-0.192,0.948,1.231,0.005,0.050,-0.035,0.082,-0.760,0.498,0.028
C6,0.439,0.355,0.183,-0.002,-0.016,-0.013,0.905,0.533,0.169,0.006
C7,-0.144,-0.452,-0.855,0.050,-0.030,-0.021,-2.480,0.636,1.100,0.083
C8,0.417,-0.997,-1.936,0.024,-0.015,-0.020,-1.595,-0.679,-0.616,0.008
C9,1.754,-0.979,-2.351,-0.018,-0.005,-0.021,0.768,0.919,0.794,0.018
C10,2.331,-1.478,-3.445,-0.018,0.040,-0.002,1.041,-1.227,-1.756,0.032
C11,3.751,-1.233,-3.350,0.008,-0.004,0.016,0.031,-0.422,-0.896,0.006
C12,3.898,-0.577,-2.191,-0.017,-0.046,0.025,0.726,1.284,0.780,0.026
O13,2.700,-0.343,-1.570,-0.030,0.023,0.001,0.373,-0.723,-0.378,0.014
H14,-3.344,-0.174,4.321,-0.057,0.039,-0.012,0.461,-0.928,0.155,0.032
H15,-4.098,2.142,3.048,0.005,-0.005,-0.019,-0.169,0.455,-0.217,-0.001
H16,-4.121,0.560,2.221,-0.003,-0.020,-0.034,0.186,0.346,0.544,0.013
H17,-1.538,1.937,3.311,0.027,0.002,-0.025,-0.567,-0.384,-0.224,0.005
H18,-2.259,0.130,0.945,-0.032,-0.023,0.000,0.672,0.334,0.209,0.015
H19,0.433,1.480,1.981,0.045,-0.010,0.021,-0.585,-0.209,-0.733,0.020
H20,1.503,0.546,0.099,0.005,-0.014,0.005,-0.098,-0.043,0.027,0.000
H21,-1.265,-0.549,-0.762,-0.005,0.032,-0.017,1.351,-0.144,-0.252,0.004
H22,-0.277,-1.536,-2.606,-0.036,-0.003,-0.009,0.629,0.307,0.315,0.013
H23,1.853,-2.044,-4.240,0.021,0.013,-0.023,-0.016,0.259,0.329,0.002
H24,4.554,-1.486,-4.068,0.042,0.013,-0.001,-0.839,0.164,0.699,0.017
H25,4.773,-0.098,-1.743,-0.002,0.007,-0.010,-0.562,-0.359,-0.092,0.000

Sum of the work: 0.349 eV. Energy above the relaxed shape: 0.347 eV

C=C(C(C)=O)C1CC1

atom,x (Å),y (Å),z (Å),dx (Å),dy (Å),dz (Å),Fx (eV/Å),Fy (eV/Å),Fz (eV/Å),work (eV)
C1,-1.108,-0.846,-0.355,0.000,0.000,0.000,-0.004,0.356,-0.107,0.000
C2,0.007,-0.232,0.064,0.000,0.000,0.000,1.297,1.071,0.367,0.000
C3,1.027,-0.981,0.865,0.000,0.000,0.000,-0.154,-0.305,0.007,0.000
C4,0.788,-2.437,1.188,0.000,0.000,0.000,0.037,-0.012,-0.007,0.000
O5,2.034,-0.423,1.252,0.000,0.000,0.000,0.041,0.033,0.010,0.000
C6,0.435,1.229,-0.160,0.114,0.039,0.047,-9.365,-3.054,-3.986,0.687
C7,-0.786,2.216,-0.225,0.000,0.000,0.000,1.389,-0.187,-0.006,0.000
C8,-0.116,1.827,-1.503,0.000,0.000,0.000,0.805,0.192,1.130,0.000
H9,-1.860,-0.322,-0.931,0.000,0.000,0.000,0.000,-0.022,0.000,0.000
H10,-1.303,-1.884,-0.134,0.000,0.000,0.000,0.053,0.045,0.018,0.000
H11,-0.123,-2.558,1.772,0.000,0.000,0.000,-0.011,0.001,0.004,0.000
H12,0.680,-3.023,0.276,0.000,0.000,0.000,0.001,0.013,0.014,0.000
H13,1.636,-2.802,1.757,0.000,0.000,0.000,0.012,-0.024,0.016,0.000
H14,1.270,1.508,0.193,0.000,0.000,0.000,5.826,2.037,2.440,0.000
H15,-1.786,1.846,-0.048,0.000,0.000,0.000,0.161,-0.205,0.180,0.000
H16,-0.575,3.188,0.191,0.000,0.000,0.000,-0.126,0.146,-0.123,0.000
H17,-0.664,1.200,-2.192,0.000,0.000,0.000,0.193,-0.218,0.145,0.000
H18,0.559,2.533,-1.963,0.000,0.000,0.000,-0.156,0.136,-0.101,0.000

Sum of the work: 0.687 eV. Energy above the relaxed shape: 0.638 eV